Effects of one substituent, computed (isolated molecules, 298.15 K, ±2 kJ/mol)

Addition of hydrogen cyanide to the carbonyl group with C#N

substituent: molecule; product; reaction enthalpy (kJ/mol)
- vinyl: C=CC(O)CC(=O)CBr; C=CC(O)CC(O)(C#N)CBr; -52.3
- H: O=C(CBr)CCO; N#CC(O)(CBr)CCO; -40.1
- acetamido: CC(=O)NC(O)CC(=O)CBr; CC(=O)NC(O)CC(O)(C#N)CBr; -30.9
- carboxy: O=C(CBr)CC(O)C(=O)O; N#CC(O)(CBr)CC(O)C(=O)O; -53.3
- ethynyl: C#CC(O)CC(=O)CBr; C#CC(O)CC(O)(C#N)CBr; -46.1
- phenoxy: O=C(CBr)CC(O)Oc1ccccc1; N#CC(O)(CBr)CC(O)Oc1ccccc1; -41.8
- 4-cyanophenyl: N#Cc1ccc(C(O)CC(=O)CBr)cc1; N#Cc1ccc(C(O)CC(O)(C#N)CBr)cc1; -47.6
- mercapto: O=C(CBr)CC(O)S; N#CC(O)(CBr)CC(O)S; -56.2

Bond dissociation enthalpy

substituent: molecule; product; bond dissociation enthalpy (kJ/mol)
- acetoxy: CC(=O)OCNCc1ccccc1; CC(=O)OCN[CH]c1ccccc1 + [H]; 343.0
- vinyl: C=CCNCc1ccccc1; C=CCN[CH]c1ccccc1 + [H]; 337.6
- hydroxymethyl: OCCNCc1ccccc1; OCCN[CH]c1ccccc1 + [H]; 339.9
- amino: NCNCc1ccccc1; NCN[CH]c1ccccc1 + [H]; 332.4
- cyclopropyl: c1ccc(CNCC2CC2)cc1; [CH](NCC1CC1)c1ccccc1 + [H]; 350.7
- isopropyl: CC(C)CNCc1ccccc1; CC(C)CN[CH]c1ccccc1 + [H]; 350.3
- ethynyl: C#CCNCc1ccccc1; C#CCN[CH]c1ccccc1 + [H]; 344.4
- H: CNCc1ccccc1; CN[CH]c1ccccc1 + [H]; 336.5

- bromo: CC(=O)NN1CCC(Br)C1; CC(=O)NN1CC[C](Br)C1 + [H]; 407.3
- phenyl: CC(=O)NN1CCC(c2ccccc2)C1; CC(=O)NN1CC[C](c2ccccc2)C1 + [H]; 353.2
- dimethylamino: CC(=O)NN1CCC(N(C)C)C1; CC(=O)NN1CC[C](N(C)C)C1 + [H]; 380.7
- methoxycarbonyl: COC(=O)C1CCN(NC(C)=O)C1; COC(=O)[C]1CCN(NC(C)=O)C1 + [H]; 376.0
- acetyl: CC(=O)NN1CCC(C(C)=O)C1; CC(=O)NN1CC[C](C(C)=O)C1 + [H]; 366.5
- methylthio: CSC1CCN(NC(C)=O)C1; CS[C]1CCN(NC(C)=O)C1 + [H]; 382.2
- isopropyl: CC(=O)NN1CCC(C(C)C)C1; CC(=O)NN1CC[C](C(C)C)C1 + [H]; 403.4
- cyclopropyl: CC(=O)NN1CCC(C2CC2)C1; CC(=O)NN1CC[C](C2CC2)C1 + [H]; 394.4